**Electron affinities of radicals (calculated, isolated molecules, 298.15 K, ±0.5 kcal/mol)**

radical: anion; electron affinity (kcal/mol)
[S]c1ccc(-c2cccs2)s1: [S-]c1ccc(-c2cccs2)s1; 56.3
COc1ccc(CC([NH])c2ccccc2)cc1: COc1ccc(CC([NH-])c2ccccc2)cc1; 30.3
CO[CH]C(=O)NCS(C)(=O)=O: CO[CH-]C(=O)NCS(C)(=O)=O; 41.8
COCC(=O)[N]CS(C)(=O)=O: COCC(=O)[N-]CS(C)(=O)=O; 86.8
COCC(=O)N[CH]S(C)(=O)=O: COCC(=O)N[CH-]S(C)(=O)=O; 47.4
[CH2]S(=O)(=O)CNC(=O)COC: [CH2-]S(=O)(=O)CNC(=O)COC; 59.9
C=CC(C)[CH]C(=O)OC: C=CC(C)[CH-]C(=O)OC; 39.9